Computed bond dissociation enthalpies (isolated molecules, 298.15 K, ±2 kJ/mol)

**CC(C)(C)C1CCC1c1ccc(Cl)cc1**

bond	radicals formed	bond dissociation enthalpy (kJ/mol)
C-H	CC(C)(C)C1CCC1c1c[c]c(Cl)cc1 + [H] (hydrogen atom)	477.5
C-H	CC(C)(C)C1CCC1c1[c]cc(Cl)cc1 + [H] (hydrogen atom)	469.4
C-C	CC(C)(C)C1[CH]CC1 + Clc1cc[c]cc1	440.7
C-H	[CH2]C(C)(C)C1CCC1c1ccc(Cl)cc1 + [H] (hydrogen atom)	426.4
C-H	CC(C)(C)C1C[CH]C1c1ccc(Cl)cc1 + [H] (hydrogen atom)	420.1
C-H	CC(C)(C)C1[CH]CC1c1ccc(Cl)cc1 + [H] (hydrogen atom)	419.0
C-H	CC(C)(C)[C]1CCC1c1ccc(Cl)cc1 + [H] (hydrogen atom)	410.9
C-Cl	CC(C)(C)C1CCC1c1cc[c]cc1 + [Cl] (chlorine atom)	407.1
C-C	C[C](C)C (tert-butyl radical) + Clc1ccc(C2[CH]CC2)cc1	370.3
C-H	CC(C)(C)C1CC[C]1c1ccc(Cl)cc1 + [H] (hydrogen atom)	364.6
C-C	[CH3] (methyl radical) + C[C](C)C1CCC1c1ccc(Cl)cc1	362.5

**CC(C)C1CCC1 (isopropylcyclobutane)**

bond	radicals formed	bond dissociation enthalpy (kJ/mol)
C-H	[CH2]C(C)C1CCC1 + [H] (hydrogen atom)	425.7
C-H	CC(C)C1[CH]CC1 + [H] (hydrogen atom)	419.9
C-H	CC(C)C1C[CH]C1 + [H] (hydrogen atom)	418.5
C-H	CC(C)[C]1CCC1 + [H] (hydrogen atom)	413.5
C-H	C[C](C)C1CCC1 + [H] (hydrogen atom)	406.6
C-C	C[CH]C (isopropyl radical) + [CH]1CCC1	373.5
C-C	[CH3] (methyl radical) + C[CH]C1CCC1	370.0

**CC(C)C1CCC1C#N**

bond	radicals formed	bond dissociation enthalpy (kJ/mol)
C-C	CC(C)C1[CH]CC1 + [C]#N	515.3
C-H	[CH2]C(C)C1CCC1C#N + [H] (hydrogen atom)	427.8
C-H	CC(C)C1C[CH]C1C#N + [H] (hydrogen atom)	425.4
C-H	CC(C)C1[CH]CC1C#N + [H] (hydrogen atom)	422.7
C-H	CC(C)[C]1CCC1C#N + [H] (hydrogen atom)	419.7
C-H	C[C](C)C1CCC1C#N + [H] (hydrogen atom)	406.8
C-H	CC(C)C1CC[C]1C#N + [H] (hydrogen atom)	390.9
C-C	C[CH]C (isopropyl radical) + N#CC1[CH]CC1	383.5
C-C	[CH3] (methyl radical) + C[CH]C1CCC1C#N	370.0